Calculated geometry (gas phase, Å, at the energy minimum)

33
C13H20
H -0.0164 -0.9847 2.3035
H 0.3630 -2.6204 3.0649
C -1.6025 -2.0400 0.2219
H -1.4664 -2.6337 -0.6879
H 3.4097 0.2658 -2.9354
H 0.0424 -0.9138 -1.7572
H 2.2689 -0.9702 -2.1802
H -3.8105 1.4389 -1.3396
H -1.2402 -0.0103 0.8486
C -3.0640 1.0585 -0.6570
C 2.1159 0.9527 1.2643
H -0.1319 1.5533 -1.3044
C 0.6583 0.9385 -0.8627
H -2.9605 1.5555 0.2991
C 2.5473 0.0654 -2.3161
C -0.1264 -2.0602 2.2813
H -0.5710 2.9790 0.4089
C 1.8674 1.0634 -1.7527
H -0.9094 -3.7657 1.3897
C 0.9667 1.5381 0.4964
H -2.4242 -0.4613 -1.9428
H -2.6683 -2.1090 0.4597
H 0.4660 2.9917 1.9423
C -2.2989 0.0146 -0.9732
H 1.9778 -0.1157 1.4359
H 2.2044 2.0820 -1.9184
H 2.2259 1.4433 2.2293
C 0.2486 2.5572 0.9754
C 0.1281 -0.4919 -0.7513
H 0.8390 -1.1179 -0.2094
H 3.0470 1.0623 0.7075
C -0.8363 -2.6843 1.3420
C -1.2497 -0.5813 -0.0826

Structure: C=CC[C@H](C=C)C[C@H](C=C)C(=C)C

30
C9H16F2N2O
H 0.9163 -2.4016 -2.6475
H -1.7880 1.9004 0.8845
O -1.6914 0.7398 -0.8144
H -2.0817 -1.2398 -0.8806
H -0.3346 0.2001 1.8840
H 2.1347 -2.4772 1.1211
H 0.5590 2.3737 1.1064
H 1.9643 0.0155 2.5070
H -0.6341 -1.9793 -2.4792
F -1.0665 4.1289 -0.0928
C 0.2847 1.5872 0.4025
C 1.6722 -0.3791 1.5359
H 2.4858 -0.1753 0.8397
C 0.6264 -0.9486 -1.2330
H -2.1690 -0.5515 0.7512
H 0.4869 -0.0353 -1.8141
C 1.3448 -1.8902 1.5948
C -1.3779 3.0397 -0.8453
H 0.9415 1.6692 -0.4633
H 0.0565 -2.8703 0.2977
F -0.5527 3.0479 -1.9216
H 1.6894 -1.0438 -1.0110
C -1.1730 1.7906 -0.0194
H 1.2529 -2.2343 2.6240
C -0.1536 -0.8666 0.0899
C 0.3613 0.2139 1.0364
N 0.0403 -2.0581 0.9027
N 0.2169 -2.1545 -1.9616
C -1.6109 -0.5415 -0.1908
H -2.4005 3.1404 -1.2033

Structure: NC[C@]12CO[C@H](C(F)F)C[C@@H]1CCN2

11
C4H4BrNO
H 0.9346 2.1051 1.1724
Br 2.4222 -2.5647 -1.8241
N 0.6623 1.2595 0.7070
H 1.3508 0.6748 0.2725
C -1.0205 -0.3310 -0.0867
H -1.5616 -0.9493 0.6290
C 0.0904 -1.0780 -0.6650
C 1.0347 -1.6687 -1.1288
C -0.6531 0.9585 0.6464
O -1.5250 1.6449 1.1376
H -1.7348 -0.0511 -0.8603

Structure: NC(=O)CC#CBr

31
C9H17FN2OS
O 0.1966 -2.7573 -0.8594
H 1.2009 -5.0408 -1.7072
H -2.0901 0.9775 -0.7263
H 0.1851 3.9596 2.1089
C 1.0804 -3.5891 -0.1302
C -0.7657 0.1333 0.8521
C -0.2371 3.4983 -0.6259
H -1.3851 0.3672 1.7043
C -1.1510 0.4848 -0.5240
H -0.8490 3.1159 -1.4408
H -1.8930 5.0470 0.0240
H 2.1089 -3.2269 -0.2551
H 0.7245 -1.0948 1.4751
H -1.4160 -1.2474 -1.7509
H 1.5937 -5.6723 -0.1018
C -0.4041 2.5835 0.5783
N -0.0904 1.2485 0.1566
N -0.0682 -1.1079 0.8482
H 0.8311 -3.5453 0.9340
H 1.3812 -1.1108 -0.6929
C 0.3364 -1.4005 -0.5340
H 0.2297 2.2508 2.5856
H 1.4848 2.9048 1.5205
H 0.8035 3.4666 -0.9429
H -0.0872 -5.3386 -0.5361
S -0.6191 5.2399 -0.3325
C 0.9396 -4.9976 -0.6520
F -1.7603 2.6857 0.9727
C -0.6113 -0.5890 -1.4257
C 0.4293 2.9539 1.7793
H -0.0983 -0.1989 -2.3021

Structure: CCO[C@H]1C[C@H]2[C@@H](N1)[N@]2[C@](C)(F)CS